Bond lengths and angles of CN1CC[C@H](S(C)(=O)=O)C1 (calculated, gas phase, atoms numbered as in the SMILES, hydrogens last)

bond,length (Å)
C1-N2,1.447
N2-C3,1.457
C3-C4,1.529
C4-C5,1.543
C5-S6,1.783
S6-C7,1.767
S6=O8,1.436
S6=O9,1.435
C5-C10,1.529
C10-N2,1.455

angle,value (degrees)
C1-N2-C3,113.2
C1-N2-C10,112.9
C3-N2-C10,103.8
N2-C3-C4,103.6
C3-C4-C5,103.6
C4-C5-S6,113.4
C4-C5-C10,104.8
S6-C5-C10,112.8
C5-S6-C7,105.9
C5-S6-O8,107.2
C5-S6-O9,107.5
C7-S6-O8,107.6
C7-S6-O9,108.0
O8-S6-O9,119.9